## Electron affinities of radicals (computed, isolated molecules, 298.15 K, ±1.9 kJ/mol)

{"radical": "O=C=C([S])CC(=O)O", "anion": "O=C=C([S-])CC(=O)O", "electron_affinity_kj_per_mol": 251.0}
{"radical": "O=C=C(S)[CH]C(=O)O", "anion": "O=C=C(S)[CH-]C(=O)O", "electron_affinity_kj_per_mol": 180.3}
{"radical": "[S]c1ncc(C2CC2)cn1", "anion": "[S-]c1ncc(C2CC2)cn1", "electron_affinity_kj_per_mol": 261.3}